# Conformers, calculated (gas phase, atoms numbered as in the SMILES, hydrogens last, from a machine-learned potential, ±0.1 kcal/mol)

## CCOc1ccc(C(=O)Nc2nc[nH]n2)cc1NC(C)=O

{"conformer": "1", "shape": "C1-C2-O3-C4 179°; C2-O3-C4-C5 1°; C6-C7-C8-O9 -27°; C7-C8-N10-C11 -21°; C8-N10-C11-N12 -44°", "relative_energy_kcal_per_mol": 0.00}
{"conformer": "2", "shape": "C1-C2-O3-C4 178°; C2-O3-C4-C5 2°; C6-C7-C8-O9 -16°; C7-C8-N10-C11 -180°; C8-N10-C11-N12 -46°", "relative_energy_kcal_per_mol": 0.49}
{"conformer": "3", "shape": "C1-C2-O3-C4 -78°; C2-O3-C4-C5 -4°; C6-C7-C8-O9 -16°; C7-C8-N10-C11 -179°; C8-N10-C11-N12 164°", "relative_energy_kcal_per_mol": 0.59}
{"conformer": "4", "shape": "C1-C2-O3-C4 -77°; C2-O3-C4-C5 -7°; C6-C7-C8-O9 27°; C7-C8-N10-C11 19°; C8-N10-C11-N12 -137°", "relative_energy_kcal_per_mol": 1.20}
{"conformer": "5", "shape": "C1-C2-O3-C4 -77°; C2-O3-C4-C5 -5°; C6-C7-C8-O9 -17°; C7-C8-N10-C11 -178°; C8-N10-C11-N12 -50°", "relative_energy_kcal_per_mol": 1.60}

## CC(C)[C@H]1O[C@H]1CCO

{"conformer": "1", "shape": "C1-C2-C4-O5 77°; O5-C6-C7-C8 -55°; C6-C7-C8-O9 72°; C7-C8-O9-H23 -48°; hydrogen bond O9-H···O5 2.04 Å", "relative_energy_kcal_per_mol": 0.00}
{"conformer": "2", "shape": "C1-C2-C4-O5 74°; O5-C6-C7-C8 -76°; C6-C7-C8-O9 -66°; C7-C8-O9-H23 173°", "relative_energy_kcal_per_mol": 1.51}
{"conformer": "3", "shape": "C1-C2-C4-O5 78°; O5-C6-C7-C8 -51°; C6-C7-C8-O9 -54°; C7-C8-O9-H23 77°", "relative_energy_kcal_per_mol": 1.65}
{"conformer": "4", "shape": "C1-C2-C4-O5 75°; O5-C6-C7-C8 -59°; C6-C7-C8-O9 -59°; C7-C8-O9-H23 79°", "relative_energy_kcal_per_mol": 1.66}
{"conformer": "5", "shape": "C1-C2-C4-O5 69°; O5-C6-C7-C8 178°; C6-C7-C8-O9 -64°; C7-C8-O9-H23 180°", "relative_energy_kcal_per_mol": 1.77}

## CN[C@H]1CC[C@H]1N[C@@H]1C[C@H](N)N(C)C1

{"conformer": "1", "shape": "C1-N2-C3-C4 168°; C5-C6-N7-C8 -63°; C6-N7-C8-C9 -78°; C9-C10-N11-H30 -48°", "relative_energy_kcal_per_mol": 0.00}
{"conformer": "2", "shape": "C1-N2-C3-C4 76°; C5-C6-N7-C8 -166°; C6-N7-C8-C9 -61°; C9-C10-N11-H30 76°", "relative_energy_kcal_per_mol": 0.04}
{"conformer": "3", "shape": "C1-N2-C3-C4 77°; C5-C6-N7-C8 176°; C6-N7-C8-C9 -165°; C9-C10-N11-H30 -68°", "relative_energy_kcal_per_mol": 1.91}
{"conformer": "4", "shape": "C1-N2-C3-C4 70°; C5-C6-N7-C8 -94°; C6-N7-C8-C9 -166°; C9-C10-N11-H30 174°", "relative_energy_kcal_per_mol": 2.34}
{"conformer": "5", "shape": "C1-N2-C3-C4 171°; C5-C6-N7-C8 -104°; C6-N7-C8-C9 -66°; C9-C10-N11-H30 -57°; hydrogen bond N7-H···N2 2.22 Å", "relative_energy_kcal_per_mol": 2.61}